Enthalpies of homolysis, computed (gas phase, 298.15 K, some bonds left out, from a machine-learned potential, ±0.6 kcal/mol)

Cc1ccc(NN)nc1:

| bond | radicals formed | enthalpy of homolysis (kcal/mol) |
| --- | --- | --- |
| C-H | Cc1c[c]c(NN)nc1 + hydrogen atom ([H]) | 112.8 |
| C-H | Cc1[c]cc(NN)nc1 + hydrogen atom ([H]) | 111.9 |
| C-H | Cc1[c]nc(NN)cc1 + hydrogen atom ([H]) | 107.7 |
| C-C | methyl radical ([CH3]) + NNc1cc[c]cn1 | 104.9 |
| C-H | [CH2]c1ccc(NN)nc1 + hydrogen atom ([H]) | 89.1 |
| C-N | Cc1cc[c]nc1 + [NH]N | 85.0 |
| N-H | Cc1ccc(N[NH])nc1 + hydrogen atom ([H]) | 80.1 |
| N-H | Cc1ccc([N]N)nc1 + hydrogen atom ([H]) | 73.8 |
| N-N | Cc1ccc([NH])nc1 + amino radical ([NH2]) | 57.4 |

Cc1ccc(NO)cc1Nc1cccc(S(C)(=O)=O)n1:

| bond | radicals formed | enthalpy of homolysis (kcal/mol) |
| --- | --- | --- |
| C-H | Cc1ccc(NO)cc1Nc1cc[c]c(S(C)(=O)=O)n1 + hydrogen atom ([H]) | 117.0 |
| C-H | Cc1c[c]c(NO)cc1Nc1cccc(S(C)(=O)=O)n1 + hydrogen atom ([H]) | 114.0 |
| C-H | Cc1ccc(NO)cc1Nc1[c]ccc(S(C)(=O)=O)n1 + hydrogen atom ([H]) | 113.2 |
| C-H | Cc1[c]cc(NO)cc1Nc1cccc(S(C)(=O)=O)n1 + hydrogen atom ([H]) | 112.6 |
| C-H | Cc1ccc(NO)cc1Nc1c[c]cc(S(C)(=O)=O)n1 + hydrogen atom ([H]) | 112.4 |
| C-H | Cc1ccc(NO)[c]c1Nc1cccc(S(C)(=O)=O)n1 + hydrogen atom ([H]) | 109.9 |
| C-H | [CH2]S(=O)(=O)c1cccc(Nc2cc(NO)ccc2C)n1 + hydrogen atom ([H]) | 104.7 |
| C-C | methyl radical ([CH3]) + CS(=O)(=O)c1cccc(Nc2[c]ccc(NO)c2)n1 | 104.3 |
| C-N | Cc1[c]cc(NO)cc1 + CS(=O)(=O)c1cccc([NH])n1 | 96.1 |
| C-N | Cc1ccc(NO)cc1[NH] + CS(=O)(=O)c1ccc[c]n1 | 91.5 |
| C-H | [CH2]c1ccc(NO)cc1Nc1cccc(S(C)(=O)=O)n1 + hydrogen atom ([H]) | 89.9 |
| N-H | Cc1ccc(NO)cc1[N]c1cccc(S(C)(=O)=O)n1 + hydrogen atom ([H]) | 88.0 |
| C-N | Cc1cc[c]cc1Nc1cccc(S(C)(=O)=O)n1 + [NH]O | 86.2 |
| C-S | Cc1ccc(NO)cc1Nc1ccc[c]n1 + C[S](=O)=O | 78.3 |
| N-H | Cc1ccc([N]O)cc1Nc1cccc(S(C)(=O)=O)n1 + hydrogen atom ([H]) | 75.2 |
| C-S | Cc1ccc(NO)cc1Nc1cccc([S](=O)=O)n1 + methyl radical ([CH3]) | 73.3 |
| O-H | Cc1ccc(N[O])cc1Nc1cccc(S(C)(=O)=O)n1 + hydrogen atom ([H]) | 72.2 |
| N-O | Cc1ccc([NH])cc1Nc1cccc(S(C)(=O)=O)n1 + hydroxyl radical ([OH]) | 51.4 |

Cc1ccc(NO)nc1:

| bond | radicals formed | enthalpy of homolysis (kcal/mol) |
| --- | --- | --- |
| C-H | Cc1c[c]c(NO)nc1 + hydrogen atom ([H]) | 114.0 |
| C-H | Cc1[c]cc(NO)nc1 + hydrogen atom ([H]) | 111.9 |
| C-C | methyl radical ([CH3]) + ONc1cc[c]cn1 | 104.8 |
| C-H | [CH2]c1ccc(NO)nc1 + hydrogen atom ([H]) | 90.2 |
| C-N | Cc1cc[c]nc1 + [NH]O | 84.5 |
| N-H | Cc1ccc([N]O)nc1 + hydrogen atom ([H]) | 74.8 |
| O-H | Cc1ccc(N[O])nc1 + hydrogen atom ([H]) | 71.6 |
| N-O | Cc1ccc([NH])nc1 + hydroxyl radical ([OH]) | 52.5 |

Cc1ccc(NS(=O)(=O)C2(S(C)(=O)=O)CCCCCC2N(C)C)[nH]1:

| bond | radicals formed | enthalpy of homolysis (kcal/mol) |
| --- | --- | --- |
| C-H | Cc1c[c]c(NS(=O)(=O)C2(S(C)(=O)=O)CCCCCC2N(C)C)[nH]1 + hydrogen atom ([H]) | 120.4 |
| C-H | Cc1[c]cc(NS(=O)(=O)C2(S(C)(=O)=O)CCCCCC2N(C)C)[nH]1 + hydrogen atom ([H]) | 119.5 |
| C-C | methyl radical ([CH3]) + CN(C)C1CCCCCC1(S(C)(=O)=O)S(=O)(=O)Nc1cc[c][nH]1 | 111.6 |
| C-N | Cc1cc[c][nH]1 + CN(C)C1CCCCCC1(S(C)(=O)=O)S([NH])(=O)=O | 105.3 |
| C-H | [CH2]S(=O)(=O)C1(S(=O)(=O)Nc2ccc(C)[nH]2)CCCCCC1N(C)C + hydrogen atom ([H]) | 101.3 |
| C-H | Cc1ccc(NS(=O)(=O)C2(S(C)(=O)=O)CC[CH]CCC2N(C)C)[nH]1 + hydrogen atom ([H]) | 98.9 |
| C-H | Cc1ccc(NS(=O)(=O)C2(S(C)(=O)=O)CCC[CH]CC2N(C)C)[nH]1 + hydrogen atom ([H]) | 98.6 |
| C-H | Cc1ccc(NS(=O)(=O)C2(S(C)(=O)=O)C[CH]CCCC2N(C)C)[nH]1 + hydrogen atom ([H]) | 96.9 |
| C-H | Cc1ccc(NS(=O)(=O)C2(S(C)(=O)=O)CCCC[CH]C2N(C)C)[nH]1 + hydrogen atom ([H]) | 96.9 |
| C-H | Cc1ccc(NS(=O)(=O)C2(S(C)(=O)=O)[CH]CCCCC2N(C)C)[nH]1 + hydrogen atom ([H]) | 95.6 |
| C-H | [CH2]N(C)C1CCCCCC1(S(C)(=O)=O)S(=O)(=O)Nc1ccc(C)[nH]1 + hydrogen atom ([H]) | 93.0 |
| C-H | Cc1ccc(NS(=O)(=O)C2(S(C)(=O)=O)CCCCC[C]2N(C)C)[nH]1 + hydrogen atom ([H]) | 88.9 |
| N-H | CC1=CC=C(NS(=O)(=O)C2(S(C)(=O)=O)CCCCCC2N(C)C)[N]1 + hydrogen atom ([H]) | 86.8 |
| C-H | [CH2]c1ccc(NS(=O)(=O)C2(S(C)(=O)=O)CCCCCC2N(C)C)[nH]1 + hydrogen atom ([H]) | 86.4 |
| N-H | Cc1ccc([N]S(=O)(=O)C2(S(C)(=O)=O)CCCCCC2N(C)C)[nH]1 + hydrogen atom ([H]) | 77.8 |
| C-N | C[N]C1CCCCCC1(S(C)(=O)=O)S(=O)(=O)Nc1ccc(C)[nH]1 + methyl radical ([CH3]) | 76.8 |
| C-S | Cc1ccc(NS(=O)(=O)C2([S](=O)=O)CCCCCC2N(C)C)[nH]1 + methyl radical ([CH3]) | 70.0 |
| C-N | Cc1ccc(NS(=O)(=O)C2(S(C)(=O)=O)[CH]CCCCC2)[nH]1 + C[N]C | 69.5 |
| C-S | Cc1ccc(NS(=O)(=O)[C]2CCCCCC2N(C)C)[nH]1 + C[S](=O)=O | 60.6 |
| N-S | Cc1ccc([NH])[nH]1 + CN(C)C1CCCCCC1([S](=O)=O)S(C)(=O)=O | 49.8 |

Cc1ccc(O)c(O)c1:

| bond | radicals formed | enthalpy of homolysis (kcal/mol) |
| --- | --- | --- |
| C-H | Cc1[c]cc(O)c(O)c1 + hydrogen atom ([H]) | 113.5 |
| C-H | Cc1[c]c(O)c(O)cc1 + hydrogen atom ([H]) | 113.2 |
| C-H | Cc1c[c]c(O)c(O)c1 + hydrogen atom ([H]) | 113.1 |
| C-O | Cc1c[c]c(O)cc1 + hydroxyl radical ([OH]) | 112.4 |
| C-O | Cc1cc[c]c(O)c1 + hydroxyl radical ([OH]) | 112.3 |
| C-C | methyl radical ([CH3]) + Oc1c[c]ccc1O | 103.6 |
| C-H | [CH2]c1ccc(O)c(O)c1 + hydrogen atom ([H]) | 88.7 |
| O-H | Cc1ccc(O)c([O])c1 + hydrogen atom ([H]) | 78.3 |
| O-H | Cc1ccc([O])c(O)c1 + hydrogen atom ([H]) | 77.7 |

Cc1ccc(OCc2ccccc2S(C)(=O)=O)c(N)c1CCO:

| bond | radicals formed | enthalpy of homolysis (kcal/mol) |
| --- | --- | --- |
| C-H | Cc1ccc(OCc2ccc[c]c2S(C)(=O)=O)c(N)c1CCO + hydrogen atom ([H]) | 114.6 |
| C-H | Cc1ccc(OCc2cc[c]cc2S(C)(=O)=O)c(N)c1CCO + hydrogen atom ([H]) | 113.5 |
| C-H | Cc1[c]cc(OCc2ccccc2S(C)(=O)=O)c(N)c1CCO + hydrogen atom ([H]) | 113.2 |
| C-H | Cc1c[c]c(OCc2ccccc2S(C)(=O)=O)c(N)c1CCO + hydrogen atom ([H]) | 112.9 |
| C-H | Cc1ccc(OCc2c[c]ccc2S(C)(=O)=O)c(N)c1CCO + hydrogen atom ([H]) | 112.8 |
| C-H | Cc1ccc(OCc2[c]cccc2S(C)(=O)=O)c(N)c1CCO + hydrogen atom ([H]) | 112.6 |
| O-H | Cc1ccc(OCc2ccccc2S(C)(=O)=O)c(N)c1CC[O] + hydrogen atom ([H]) | 105.6 |
| C-C | Cc1[c]c(N)c(OCc2ccccc2S(C)(=O)=O)cc1 + [CH2]CO | 104.2 |
| C-H | [CH2]S(=O)(=O)c1ccccc1COc1ccc(C)c(CCO)c1N + hydrogen atom ([H]) | 104.0 |
| C-N | Cc1ccc(OCc2ccccc2S(C)(=O)=O)[c]c1CCO + amino radical ([NH2]) | 101.9 |
| C-O | Cc1cc[c]c(N)c1CCO + CS(=O)(=O)c1ccccc1C[O] | 101.8 |
| C-C | [CH2]Oc1ccc(C)c(CCO)c1N + CS(=O)(=O)c1[c]cccc1 | 100.9 |
| C-C | methyl radical ([CH3]) + CS(=O)(=O)c1ccccc1COc1cc[c]c(CCO)c1N | 99.8 |
| C-H | Cc1ccc(OCc2ccccc2S(C)(=O)=O)c(N)c1C[CH]O + hydrogen atom ([H]) | 95.8 |
| C-O | [CH2]Cc1c(C)ccc(OCc2ccccc2S(C)(=O)=O)c1N + hydroxyl radical ([OH]) | 94.4 |
| C-H | Cc1ccc(OCc2ccccc2S(C)(=O)=O)c(N)c1[CH]CO + hydrogen atom ([H]) | 89.3 |
| C-H | [CH2]c1ccc(OCc2ccccc2S(C)(=O)=O)c(N)c1CCO + hydrogen atom ([H]) | 89.2 |
| N-H | Cc1ccc(OCc2ccccc2S(C)(=O)=O)c([NH])c1CCO + hydrogen atom ([H]) | 87.4 |
| C-H | Cc1ccc(O[CH]c2ccccc2S(C)(=O)=O)c(N)c1CCO + hydrogen atom ([H]) | 82.6 |
| C-S | Cc1ccc(OCc2[c]cccc2)c(N)c1CCO + C[S](=O)=O | 82.3 |
| C-C | [CH2]c1c(C)ccc(OCc2ccccc2S(C)(=O)=O)c1N + [CH2]O | 74.4 |
| C-S | Cc1ccc(OCc2ccccc2[S](=O)=O)c(N)c1CCO + methyl radical ([CH3]) | 71.8 |
| C-O | Cc1ccc([O])c(N)c1CCO + [CH2]c1ccccc1S(C)(=O)=O | 44.3 |